## Computed isomers of C7H9NO3 (isolated molecules, 298.15 K, from a machine-learned potential, ±0.02 eV)

isomer: enthalpy above the lowest of these (eV)
O=C[C@@H]1CCN(C=O)C(=O)C1: 0.000
C=C(C)[C@@H]1NC(=O)[C@H]1C(=O)O: 0.459
C=C[C@@H]1C(=O)N[C@H]1CC(=O)O: 0.472
CC(=O)C[C@@H]1NC(=O)[C@H]1C=O: 0.797
O=C(O)[C@@H]1C(=O)N[C@H]1C1CC1: 0.821
O=C1N[C@@H]([C@@H]2CO2)[C@H]1[C@@H]1CO1: 3.052